Conformers, calculated (gas phase, atoms numbered as in the SMILES, hydrogens last, ±0.4 kJ/mol)

CC(C)(C)C/C=N\CS(C)(=O)=O

| conformer | shape | energy above the lowest (kJ/mol) |
| --- | --- | --- |
| 1 | C1-C2-C5-C6 -67°; C2-C5-C6-N7 106°; C6-N7-C8-S9 93°; N7-C8-S9-C10 56° | 0.00 |
| 2 | C1-C2-C5-C6 -55°; C2-C5-C6-N7 148°; C6-N7-C8-S9 -95°; N7-C8-S9-C10 -55° | 0.05 |
| 3 | C1-C2-C5-C6 -53°; C2-C5-C6-N7 -106°; C6-N7-C8-S9 133°; N7-C8-S9-C10 57° | 0.94 |
| 4 | C1-C2-C5-C6 62°; C2-C5-C6-N7 126°; C6-N7-C8-S9 -117°; N7-C8-S9-C10 -57° | 2.82 |

CC(C)(C)C/C=N/C[N+](=O)[O-]

| conformer | shape | energy above the lowest (kJ/mol) |
| --- | --- | --- |
| 1 | C1-C2-C5-C6 -57°; C2-C5-C6-N7 -106°; C6-N7-C8-N9 -107°; N7-C8-N9-O10 -136° | 0.00 |
| 2 | C1-C2-C5-C6 66°; C2-C5-C6-N7 -103°; C6-N7-C8-N9 -102°; N7-C8-N9-O10 -135° | 0.04 |
| 3 | C1-C2-C5-C6 -59°; C2-C5-C6-N7 -113°; C6-N7-C8-N9 114°; N7-C8-N9-O10 -53° | 3.51 |

CC(C)(C)C/C=N\C[N+](=O)[O-]

| conformer | shape | energy above the lowest (kJ/mol) |
| --- | --- | --- |
| 1 | C1-C2-C5-C6 64°; C2-C5-C6-N7 -116°; C6-N7-C8-N9 -82°; N7-C8-N9-O10 30° | 0.00 |
| 2 | C1-C2-C5-C6 67°; C2-C5-C6-N7 -108°; C6-N7-C8-N9 -88°; N7-C8-N9-O10 -145° | 0.10 |
| 3 | C1-C2-C5-C6 176°; C2-C5-C6-N7 108°; C6-N7-C8-N9 -162°; N7-C8-N9-O10 -113° | 0.28 |
| 4 | C1-C2-C5-C6 62°; C2-C5-C6-N7 -110°; C6-N7-C8-N9 173°; N7-C8-N9-O10 -80° | 0.67 |

CC(C)(C)C/C=N/Cc1ccccc1

| conformer | shape | energy above the lowest (kJ/mol) |
| --- | --- | --- |
| 1 | C1-C2-C5-C6 -58°; C2-C5-C6-N7 -104°; C6-N7-C8-C9 -115°; N7-C8-C9-C10 132° | 0.00 |
| 2 | C1-C2-C5-C6 -57°; C2-C5-C6-N7 -103°; C6-N7-C8-C9 -114°; N7-C8-C9-C10 -54° | 0.02 |
| 3 | C1-C2-C5-C6 -177°; C2-C5-C6-N7 -102°; C6-N7-C8-C9 -108°; N7-C8-C9-C10 -75° | 0.24 |
| 4 | C1-C2-C5-C6 180°; C2-C5-C6-N7 -111°; C6-N7-C8-C9 -116°; N7-C8-C9-C10 98° | 0.54 |
| 5 | C1-C2-C5-C6 -62°; C2-C5-C6-N7 -113°; C6-N7-C8-C9 -122°; N7-C8-C9-C10 158° | 0.59 |

CC(C)(C)C/C=N\Cc1ccccc1

| conformer | shape | energy above the lowest (kJ/mol) |
| --- | --- | --- |
| 1 | C1-C2-C5-C6 -57°; C2-C5-C6-N7 126°; C6-N7-C8-C9 -81°; N7-C8-C9-C10 133° | 0.00 |
| 2 | C1-C2-C5-C6 -177°; C2-C5-C6-N7 -107°; C6-N7-C8-C9 -96°; N7-C8-C9-C10 -55° | 3.24 |
| 3 | C1-C2-C5-C6 -175°; C2-C5-C6-N7 -110°; C6-N7-C8-C9 -82°; N7-C8-C9-C10 -37° | 3.33 |

CC(C)(C)C/N=C/CBr

| conformer | shape | energy above the lowest (kJ/mol) |
| --- | --- | --- |
| 1 | C1-C2-C5-N6 180°; C2-C5-N6-C7 -120°; N6-C7-C8-Br9 -116° | 0.00 |
| 2 | C1-C2-C5-N6 61°; C2-C5-N6-C7 -124°; N6-C7-C8-Br9 119° | 1.13 |